Proton affinities, calculated (isolated molecules, 298.15 K, ±0.4 kcal/mol)

**CSCC(Br)=NO**

ion formed	atom	proton affinity (kcal/mol)
CSCC(Br)=[NH+]O	N	201.3
C[SH+]CC(Br)=NO	S	197.9
CSCC(Br)=N[OH2+]	O	176.0

**CSCC(O)=NO**

ion formed	atom	proton affinity (kcal/mol)
CSCC(O)=[NH+]O	N	208.4
C[SH+]CC(O)=NO	S	200.2
CSCC(O)=N[OH2+]	O	184.5